## Computed reaction thermochemistry (isolated molecules, 298.15 K, from a machine-learned potential, ±0.03 eV)

{"reaction": "CCN1CC(S)CC1=O + ClCl → CC(Cl)N1CC(S)CC1=O + Cl", "heat_of_reaction_ev": -1.384, "delta_g_ev": -1.345, "log10_k": 22.7}
{"reaction": "CCN1CC(S)CC1=O + C → CC + CN1CC(S)CC1=O", "heat_of_reaction_ev": 0.188, "delta_g_ev": 0.148, "log10_k": -2.5}
{"reaction": "CCN1CC(S)CC1=O + ClCl → CCN1C(=O)CC(S)C1Cl + Cl", "heat_of_reaction_ev": -1.477, "delta_g_ev": -1.444, "log10_k": 24.4}
{"reaction": "CP(C)(=O)C[SiH3] + ClCl → CP(C)(=O)C([SiH3])Cl + Cl", "heat_of_reaction_ev": -1.070, "delta_g_ev": -1.048, "log10_k": 17.7}
{"reaction": "CP(C)(=O)C[SiH3] + ClCl → CP(=O)(C[SiH3])CCl + Cl", "heat_of_reaction_ev": -1.095, "delta_g_ev": -1.064, "log10_k": 18.0}
{"reaction": "Cc1ncccc1Cl + O[N+](=O)[O-] → Cc1nccc([N+](=O)[O-])c1Cl + O", "heat_of_reaction_ev": -0.948, "delta_g_ev": -0.894, "log10_k": 15.1}
{"reaction": "Cc1ncccc1Cl + ClCl → Cc1ncc(Cl)cc1Cl + Cl", "heat_of_reaction_ev": -1.210, "delta_g_ev": -1.192, "log10_k": 20.1}
{"reaction": "Cc1ncccc1Cl + ClCl → Cc1nc(Cl)ccc1Cl + Cl", "heat_of_reaction_ev": -1.313, "delta_g_ev": -1.294, "log10_k": 21.9}
{"reaction": "Cc1ncccc1Cl + O[N+](=O)[O-] → Cc1ncc([N+](=O)[O-])cc1Cl + O", "heat_of_reaction_ev": -1.193, "delta_g_ev": -1.138, "log10_k": 19.2}